# Conformers, calculated (gas phase, atoms numbered as in the SMILES, hydrogens last, machine-learned potential, ±0.004 eV)

## Sc1ccc2nc(C3CC3)[nH]c2c1

conformer,shape,ΔE (eV)
1,H14-S1-C2-C3 -82°; N6-C7-C8-C9 -36°,0.000
2,H14-S1-C2-C3 37°; N6-C7-C8-C9 145°,0.065

## COc1ccc(COCF)cc1

conformer,shape,ΔE (eV)
1,C1-O2-C3-C4 0°; C5-C6-C7-O8 119°; C6-C7-O8-C9 -64°; C7-O8-C9-F10 -68°,0.000
2,C1-O2-C3-C4 0°; C5-C6-C7-O8 108°; C6-C7-O8-C9 174°; C7-O8-C9-F10 69°,0.041
3,C1-O2-C3-C4 -178°; C5-C6-C7-O8 94°; C6-C7-O8-C9 -176°; C7-O8-C9-F10 -69°,0.044
4,C1-O2-C3-C4 -1°; C5-C6-C7-O8 103°; C6-C7-O8-C9 -179°; C7-O8-C9-F10 -71°,0.045
5,C1-O2-C3-C4 -179°; C5-C6-C7-O8 125°; C6-C7-O8-C9 132°; C7-O8-C9-F10 -73°,0.084

## O=C(O)c1nc(-c2ccccc2)cs1

conformer,shape,ΔE (eV)
1,O1-C2-O3-H15 -180°; O1-C2-C4-N5 -179°; N5-C6-C7-C8 21°; hydrogen bond O3-H···N5 2.12 Å,0.000
2,O1-C2-O3-H15 0°; O1-C2-C4-N5 -180°; N5-C6-C7-C8 167°,0.077
3,O1-C2-O3-H15 0°; O1-C2-C4-N5 -1°; N5-C6-C7-C8 -167°,0.118

## O=C(O)CCCCCBr

conformer,shape,ΔE (eV)
1,O1-C2-O3-H10 0°; O1-C2-C4-C5 11°; C2-C4-C5-C6 70°; C4-C5-C6-C7 -177°; C5-C6-C7-C8 180°,0.000
2,O1-C2-O3-H10 -1°; O1-C2-C4-C5 -10°; C2-C4-C5-C6 -70°; C4-C5-C6-C7 179°; C5-C6-C7-C8 179°,0.013
3,O1-C2-O3-H10 0°; O1-C2-C4-C5 -2°; C2-C4-C5-C6 179°; C4-C5-C6-C7 -179°; C5-C6-C7-C8 179°,0.018
4,O1-C2-O3-H10 -1°; O1-C2-C4-C5 -21°; C2-C4-C5-C6 -64°; C4-C5-C6-C7 -57°; C5-C6-C7-C8 -53°,0.043
5,O1-C2-O3-H10 1°; O1-C2-C4-C5 12°; C2-C4-C5-C6 71°; C4-C5-C6-C7 -175°; C5-C6-C7-C8 -64°,0.045

## CC#C[C@@H]1CCCCN1[Si](C)(C)C

conformer,shape,ΔE (eV)
1,C8-N9-Si10-C11 62°; C3 on C4 axial; Si10 on N9 equatorial,0.000
2,C8-N9-Si10-C11 8°; C3 on C4 equatorial; Si10 on N9 axial,0.086
3,C8-N9-Si10-C11 58°,0.209
4,C8-N9-Si10-C11 -26°,0.255

## N#CCN(COC[C@@H](N)OC(F)(F)F)S(=O)(=O)c1nonc1F

conformer,shape,ΔE (eV)
1,C2-C3-N4-C5 50°; C3-N4-C5-O6 58°; N4-C5-O6-C7 -153°; C5-O6-C7-C8 -82°; O6-C7-C8-N9 70°,0.000
2,C2-C3-N4-C5 -61°; C3-N4-C5-O6 -62°; N4-C5-O6-C7 -176°; C5-O6-C7-C8 79°; O6-C7-C8-N9 55°,0.023
3,C2-C3-N4-C5 -70°; C3-N4-C5-O6 -74°; N4-C5-O6-C7 -176°; C5-O6-C7-C8 103°; O6-C7-C8-N9 -50°,0.125
4,C2-C3-N4-C5 88°; C3-N4-C5-O6 -64°; N4-C5-O6-C7 -66°; C5-O6-C7-C8 -66°; O6-C7-C8-N9 -173°,0.174
5,C2-C3-N4-C5 80°; C3-N4-C5-O6 -57°; N4-C5-O6-C7 -74°; C5-O6-C7-C8 176°; O6-C7-C8-N9 58°,0.218